Relaxed molecules, computed positions (Å). Atoms in the order of the SMILES, hydrogens last

atom x y z
C1 2.354 1.040 0.879
C2 1.427 0.067 0.164
C3 0.060 0.017 0.813
N4 -0.751 1.235 0.645
C5 -1.770 0.623 -0.021
O6 -2.783 1.024 -0.544
C7 -1.090 -0.744 0.088
C8 -0.874 -1.383 -1.270
O9 -2.124 -1.726 -1.835
H10 1.960 2.056 0.838
H11 3.341 1.053 0.421
H12 2.473 0.768 1.929
H13 1.323 0.356 -0.882
H14 1.854 -0.938 0.184
H15 0.155 -0.271 1.862
H16 -0.610 2.197 0.907
H17 -1.636 -1.428 0.736
H18 -0.327 -0.702 -1.928
H19 -0.301 -2.305 -1.189
H20 -2.683 -0.942 -1.793

Bonds of each atom but hydrogen, with their lengths:
C1: C2 1.522, H10 1.090, H11 1.088, H12 1.091
C2: C1 1.522, C3 1.514, H13 1.090, H14 1.092
C3: C2 1.514, N4 1.473, C7 1.558, H15 1.092
N4: C3 1.473, C5 1.363, H16 1.007
C5: N4 1.363, O6 1.209, C7 1.531
O6: C5 1.209
C7: C3 1.558, C5 1.531, C8 1.516, H17 1.089
C8: C7 1.516, O9 1.414, H18 1.094, H19 1.089
O9: C8 1.414, H20 0.964

Double bond: C5=O6

SMILES: CC[C@H]1NC(=O)[C@H]1CO


atom x y z
O1 -1.359 -0.253 1.942
C2 -1.116 -0.479 0.785
C3 -2.180 -0.819 -0.227
Br4 -2.296 0.621 -1.523
N5 0.199 -0.546 0.281
C6 0.879 0.519 0.217
C7 2.297 0.448 -0.266
F8 3.109 0.983 0.676
F9 2.422 1.202 -1.385
H10 -3.140 -0.895 0.266
H11 -1.931 -1.717 -0.780
H12 0.503 1.505 0.494
H13 2.612 -0.570 -0.481

Bonds of each atom but hydrogen, with their lengths:
O1: C2 1.204
C2: O1 1.204, C3 1.507, N5 1.410
C3: C2 1.507, Br4 1.941, H10 1.082, H11 1.084
Br4: C3 1.941
N5: C2 1.410, C6 1.265
C6: N5 1.265, C7 1.500, H12 1.091
C7: C6 1.500, F8 1.354, F9 1.355, H13 1.087
F8: C7 1.354
F9: C7 1.355

Double bonds: O1=C2, N5=C6

SMILES: O=C(CBr)/N=C/C(F)F